Computed electron affinities of radicals (gas phase, 298.15 K, ±2 kJ/mol)

radical                          anion                             electron affinity (kJ/mol)
CN(C)[CH]C(=O)OCCO               CN(C)[CH-]C(=O)OCCO               142
CN(C)CC(=O)OCC[O]                CN(C)CC(=O)OCC[O-]                227
[CH2]C(=O)OCNC(=O)C[N+](=O)[O-]  [CH2-]C(=O)OCNC(=O)C[N+](=O)[O-]  240
CC(=O)OC[N]C(=O)C[N+](=O)[O-]    CC(=O)OC[N-]C(=O)C[N+](=O)[O-]    360